Heats of reaction, computed (gas phase, 298.15 K, machine-learned potential, ±3 kJ/mol):

| reaction | type | reaction enthalpy (kJ/mol) | ΔG (kJ/mol) | log10 K |
| --- | --- | --- | --- | --- |
| ClC(Oc1ccco1)c1ccc2ccnnc2c1 + Cl -> c1coc(OCc2ccc3ccnnc3c2)c1 + ClCl | reverse of the chlorination of a saturated carbon | 125 | 124 | -21.6 |
| N#CC(Cl)C(=O)NCCl + Cl -> N#CCC(=O)NCCl + ClCl | reverse of the chlorination of a saturated carbon | 81 | 79 | -13.8 |
| OB(O)C(C1CC1)C(Cl)c1cccs1 -> OB(O)C(=Cc1cccs1)C1CC1 + Cl | reverse of the addition of hydrogen chloride to the C=C bond | 32 | -13 | 2.3 |